Isomers of C9H14ClNO3S, computed (gas phase, 298.15 K, ±1 kJ/mol)

isomer,enthalpy above the lowest of these (kJ/mol)
O=[N+]([O-])[C@@]12CCC[C@@H](S)[C@@]1(Cl)CCOC2,32.3
O=[N+]([O-])[C@@]12CCC[C@@H](S)[C@]1(Cl)CCOC2,14.6
O=[N+]([O-])[C@@]12CCC[C@H](S)[C@]1(Cl)CCOC2,2.6
O=[N+]([O-])[C@@]12CCC[C@H](S)[C@@]1(Cl)CCOC2,0.0